Computed bonds broken and formed (gas phase, 298.15 K, bond dissociation enthalpies in kJ/mol, machine-learned potential, ±2 kJ/mol)

COC(=O)CC(=O)CC(C)=O + F -> COC(=O)CC(=O)F + CC(C)=O
Broken: C-C in COC(=O)CC(=O)CC(C)=O 333.6, F-H in F 570.3
Formed: C-F in COC(=O)CC(=O)F 503.4, C-H in CC(C)=O 403.2
ΔH = 903.9 - 906.6 = -2.7 kJ/mol